**Calculated enthalpies of homolysis (gas phase, 298.15 K, from a machine-learned potential, ±2 kJ/mol)**

O=C(O)N1CCN(O)CC1

bond: radicals formed, enthalpy of homolysis (kJ/mol)
- C-O: O=[C]N1CCN(O)CC1 + [OH] (hydroxyl radical), 452.1
- C-N: O=[C]O + ON1CC[N]CC1, 405.7
- N-O: O=C(O)N1CC[N]CC1 + [OH] (hydroxyl radical), 265.1
- O-H: [O]C(=O)N1CCN(O)CC1 + [H] (hydrogen atom), 453.2
- C-H: O=C(O)N1[CH]CN(O)CC1 + [H] (hydrogen atom), 395.4
- C-H: O=C(O)N1C[CH]N(O)CC1 + [H] (hydrogen atom), 403.8
- O-H: [O]N1CCN(C(=O)O)CC1 + [H] (hydrogen atom), 317.9

CC(=O)n1ccnn1

- C-C: [CH3] (methyl radical) + O=[C]n1ccnn1, 398.7
- C-N: C[C]=O (acetyl radical) + C1=CN=N[N]1, 403.5
- C-H: [CH2]C(=O)n1ccnn1 + [H] (hydrogen atom), 407.5
- C-H: CC(=O)n1[c]cnn1 + [H] (hydrogen atom), 514.2
- C-H: CC(=O)n1c[c]nn1 + [H] (hydrogen atom), 503.5